**Proton affinities, computed (isolated molecules, 298.15 K, machine-learned potential, ±0.4 kcal/mol)**

C=CC=CCC#N

| ion formed | atom | proton affinity (kcal/mol) |
| --- | --- | --- |
| C=CC=CCC#[NH+] | N | 190.4 |

C=CC=CCC(=O)O

| ion formed | atom | proton affinity (kcal/mol) |
| --- | --- | --- |
| C=CC=CCC(O)=[OH+] | O | 196.6 |

C=CC=CCCO

| ion formed | atom | proton affinity (kcal/mol) |
| --- | --- | --- |
| C=CC=CCC[OH2+] | O | 193.3 |